Geometry (computed, isolated molecules, Å, at the energy minimum)

29
C12H12N4O
N 2.360 -0.515 4.521
N -2.473 1.896 -3.070
H 0.677 -1.749 0.252
C 0.343 0.144 3.394
N 0.202 0.127 0.981
H -1.153 1.368 -0.761
H 0.037 -2.585 -1.866
C 2.249 -0.560 2.117
C -1.103 -1.507 -3.345
C -0.496 -0.616 -1.197
N -2.202 3.101 -2.396
H 4.457 -1.222 4.236
C -1.775 0.737 -2.733
C -1.148 0.583 -1.503
H -1.217 3.157 -2.156
C 1.088 -0.082 4.532
H 0.662 0.095 5.510
O 4.182 -1.164 3.313
C -1.746 -0.324 -3.655
C 0.935 -0.117 2.152
H -2.237 -0.206 -4.613
C 2.902 -0.736 3.338
H -2.729 3.111 -1.534
C 0.184 -0.786 0.089
H -0.673 0.505 3.446
H -2.538 2.055 -4.061
H 2.769 -0.737 1.188
H -1.088 -2.311 -4.067
C -0.471 -1.663 -2.112

Structure: NNc1cccc(/C=N/c2ccnc(O)c2)c1

34
C13H16N4O
C 0.242 3.702 1.949
H 0.521 -2.480 -4.267
C -0.803 1.768 0.985
C -0.469 -3.781 -0.165
H 1.317 2.185 0.881
C 0.211 -1.714 -1.875
H 1.850 4.960 1.300
H -0.733 -4.593 0.499
N 0.122 -4.430 -4.339
H 0.743 -4.979 -3.753
H -0.656 -4.995 -1.923
N -0.063 -3.146 -3.791
H -2.932 1.712 1.321
N -0.800 0.597 0.246
H 0.470 -0.902 -2.545
C -1.005 4.094 2.409
C 1.465 4.532 2.225
C -0.421 -4.014 -1.537
C 0.169 -1.487 -0.508
N -2.125 3.390 2.186
H -0.773 -4.899 -4.370
C -0.079 -2.978 -2.406
C 0.347 2.512 1.229
O 2.539 3.768 2.755
H 1.203 5.358 2.891
H -1.586 -0.007 0.420
C 0.450 -0.119 0.045
H -1.118 5.006 2.982
H 1.075 0.442 -0.652
H 2.222 3.329 3.547
H -0.197 -2.360 1.424
C -2.016 2.268 1.493
H 1.007 -0.208 0.986
C -0.175 -2.530 0.356

Structure: NNc1cccc(CNc2cncc(CO)c2)c1